**Proton affinities of CC(=O)c1cc2ccc(S(C)(=O)=O)cc2o1, calculated (isolated molecules, 298.15 K, ±0.6 kcal/mol)**

ion formed	atom	proton affinity (kcal/mol)
CC(=[OH+])c1cc2ccc(S(C)(=O)=O)cc2o1	O	203.7
CC(=O)c1cc2ccc(S(C)(=O)=[OH+])cc2o1	O	197.5